Effects of one substituent (calculated, gas phase, 298.15 K, from a machine-learned potential, ±3 kJ/mol):

Bond dissociation enthalpy:

substituent	molecule	product	bond dissociation enthalpy (kJ/mol)
acetamido	CSCNC(=O)c1cccc(NC(C)=O)c1	CS[CH]NC(=O)c1cccc(NC(C)=O)c1 + [H]	380.7
methylthio	CSCNC(=O)c1cccc(SC)c1	CS[CH]NC(=O)c1cccc(SC)c1 + [H]	381.0
formyl	CSCNC(=O)c1cccc(C=O)c1	CS[CH]NC(=O)c1cccc(C=O)c1 + [H]	381.1
H	CSCNC(=O)c1ccccc1	CS[CH]NC(=O)c1ccccc1 + [H]	381.3
phenyl	CSCNC(=O)c1cccc(-c2ccccc2)c1	CS[CH]NC(=O)c1cccc(-c2ccccc2)c1 + [H]	381.3
dimethylamino	CSCNC(=O)c1cccc(N(C)C)c1	CS[CH]NC(=O)c1cccc(N(C)C)c1 + [H]	381.4
acetoxy	CSCNC(=O)c1cccc(OC(C)=O)c1	CS[CH]NC(=O)c1cccc(OC(C)=O)c1 + [H]	381.5
cyclopropyl	CSCNC(=O)c1cccc(C2CC2)c1	CS[CH]NC(=O)c1cccc(C2CC2)c1 + [H]	381.5
isopropyl	CSCNC(=O)c1cccc(C(C)C)c1	CS[CH]NC(=O)c1cccc(C(C)C)c1 + [H]	381.8
acetyl	CSCNC(=O)c1cccc(C(C)=O)c1	CS[CH]NC(=O)c1cccc(C(C)=O)c1 + [H]	381.8
amino	CSCNC(=O)c1cccc(N)c1	CS[CH]NC(=O)c1cccc(N)c1 + [H]	382.2
methylsulfonyl	CSCNC(=O)c1cccc(S(C)(=O)=O)c1	CS[CH]NC(=O)c1cccc(S(C)(=O)=O)c1 + [H]	382.8

substituent	molecule	product	bond dissociation enthalpy (kJ/mol)
cyclopropyl	Brc1cccc2ccc(C3CC3)cc12	Brc1[c]ccc2ccc(C3CC3)cc12 + [H]	475.8
isopropyl	CC(C)c1ccc2cccc(Br)c2c1	CC(C)c1ccc2cc[c]c(Br)c2c1 + [H]	475.8
tert-butyl	CC(C)(C)c1ccc2cccc(Br)c2c1	CC(C)(C)c1ccc2cc[c]c(Br)c2c1 + [H]	475.9
benzyl	Brc1cccc2ccc(Cc3ccccc3)cc12	Brc1[c]ccc2ccc(Cc3ccccc3)cc12 + [H]	476.0
aminomethyl	NCc1ccc2cccc(Br)c2c1	NCc1ccc2cc[c]c(Br)c2c1 + [H]	476.0
phenyl	Brc1cccc2ccc(-c3ccccc3)cc12	Brc1[c]ccc2ccc(-c3ccccc3)cc12 + [H]	476.1
hydroxymethyl	OCc1ccc2cccc(Br)c2c1	OCc1ccc2cc[c]c(Br)c2c1 + [H]	476.3
ethynyl	C#Cc1ccc2cccc(Br)c2c1	C#Cc1ccc2cc[c]c(Br)c2c1 + [H]	476.6
carbamoyl	NC(=O)c1ccc2cccc(Br)c2c1	NC(=O)c1ccc2cc[c]c(Br)c2c1 + [H]	476.9
carboxy	O=C(O)c1ccc2cccc(Br)c2c1	O=C(O)c1ccc2cc[c]c(Br)c2c1 + [H]	477.1
methylsulfonyl	CS(=O)(=O)c1ccc2cccc(Br)c2c1	CS(=O)(=O)c1ccc2cc[c]c(Br)c2c1 + [H]	477.4
nitro	O=[N+]([O-])c1ccc2cccc(Br)c2c1	O=[N+]([O-])c1ccc2cc[c]c(Br)c2c1 + [H]	477.7

Proton affinity:

substituent	molecule	product	proton affinity (kJ/mol)
fluoro	O=C(O)c1ccc(F)nc1	O=C(O)c1ccc(F)[nH+]c1	865.9
chloro	O=C(O)c1ccc(Cl)nc1	O=C(O)c1ccc(Cl)[nH+]c1	885.5
bromo	O=C(O)c1ccc(Br)nc1	O=C(O)c1ccc(Br)[nH+]c1	889.7
mercapto	O=C(O)c1ccc(S)nc1	O=C(O)c1ccc(S)[nH+]c1	901.5
acetyl	CC(=O)c1ccc(C(=O)O)cn1	CC(=O)c1ccc(C(=O)O)c[nH+]1	913.6
methylthio	CSc1ccc(C(=O)O)cn1	CSc1ccc(C(=O)O)c[nH+]1	918.1
vinyl	C=Cc1ccc(C(=O)O)cn1	C=Cc1ccc(C(=O)O)c[nH+]1	924.0
methoxycarbonyl	COC(=O)c1ccc(C(=O)O)cn1	COC(=O)c1ccc(C(=O)O)c[nH+]1	927.6
cyclopropyl	O=C(O)c1ccc(C2CC2)nc1	O=C(O)c1ccc(C2CC2)[nH+]c1	932.4
isopropyl	CC(C)c1ccc(C(=O)O)cn1	CC(C)c1ccc(C(=O)O)c[nH+]1	935.4
tert-butyl	CC(C)(C)c1ccc(C(=O)O)cn1	CC(C)(C)c1ccc(C(=O)O)c[nH+]1	941.5
aminomethyl	NCc1ccc(C(=O)O)cn1	NCc1ccc(C(=O)O)c[nH+]1	960.9